## Computed geometry of O=C[C@]1(/N=C/c2cnoc2)CN(C(=O)/C=N\O)C[C@@H]1CO, C12H14N4O5 (gas phase, Å, at the energy minimum)

Rotational constants (GHz): 0.557, 0.150, 0.138

35
C12H14N4O5
O -1.9940 -1.9393 5.4083
C -0.8685 -0.3629 4.4671
H -1.0207 3.8256 -3.6431
C 0.2521 -0.3787 0.1805
H -0.3272 0.5625 4.3731
H -0.2946 0.3754 -5.1581
H -1.0912 -2.1533 1.4488
N -0.4494 0.2834 -1.9673
N -0.5717 2.2277 -4.4809
H 2.7310 2.0919 0.0844
C -1.1548 0.2365 -3.1126
H 3.9432 -0.0507 0.2408
O 1.3335 -2.5061 0.6018
C -1.1441 -1.3271 3.4542
O -2.1949 -0.3919 -3.2358
H 0.7395 2.0238 -2.0999
C 0.9486 0.9370 -0.2229
H -1.3077 -1.3911 -1.0411
C 2.3550 1.0895 0.3054
H -1.7840 0.1559 -0.3337
H -2.2883 -3.2119 3.8260
C 0.8076 1.0005 -1.7395
C -1.8480 -2.2766 4.1246
C 1.1007 -1.6059 -0.1634
C -0.5964 0.9654 -4.3036
H 0.3394 1.7271 0.2230
N -0.0977 -0.3268 1.5818
N -1.3624 -0.7082 5.6221
H 1.6398 0.4983 -2.2340
C -0.7668 -1.3047 2.0536
C -0.9533 -0.3937 -0.7812
O -1.0210 2.9131 -3.3448
O 3.1765 0.1048 -0.3119
H 2.3323 0.9575 1.3890
H 1.4372 -1.6471 -1.2108